Conformers of CC(=O)NCC(=O)Nc1cscc1N/C=N\O (calculated, isolated molecules, atoms numbered as in the SMILES, hydrogens last, ±0.1 kcal/mol):

{"conformer": "1", "shape": "C1-C2-N4-C5 -178°; C2-N4-C5-C6 -82°; N4-C5-C6-O7 -116°; C5-C6-N8-C9 -179°; C6-N8-C9-C10 -137°; hydrogen bond N8-H···O3 1.95 Å; hydrogen bond N14-H···O7 1.98 Å", "energy_above_the_lowest_kcal_per_mol": 0.00}
{"conformer": "2", "shape": "C1-C2-N4-C5 -177°; C2-N4-C5-C6 -84°; N4-C5-C6-O7 -126°; C5-C6-N8-C9 -178°; C6-N8-C9-C10 -17°; hydrogen bond N8-H···O3 1.95 Å", "energy_above_the_lowest_kcal_per_mol": 0.14}
{"conformer": "3", "shape": "C1-C2-N4-C5 -176°; C2-N4-C5-C6 -82°; N4-C5-C6-O7 -124°; C5-C6-N8-C9 -178°; C6-N8-C9-C10 -5°; hydrogen bond N8-H···O3 1.89 Å", "energy_above_the_lowest_kcal_per_mol": 0.55}
{"conformer": "4", "shape": "C1-C2-N4-C5 -179°; C2-N4-C5-C6 178°; N4-C5-C6-O7 0°; C5-C6-N8-C9 178°; C6-N8-C9-C10 -4°", "energy_above_the_lowest_kcal_per_mol": 2.32}
{"conformer": "5", "shape": "C1-C2-N4-C5 -172°; C2-N4-C5-C6 71°; N4-C5-C6-O7 36°; C5-C6-N8-C9 21°; C6-N8-C9-C10 53°", "energy_above_the_lowest_kcal_per_mol": 4.34}